Computed isomers of C8H13N (isolated molecules, 298.15 K, from a machine-learned potential, ±0.8 kJ/mol)

isomer: relative enthalpy (kJ/mol)
C=CC[C@@H]1C[N@]1C1CC1: 12
C=CC[C@@H]1C[N@@]1C1CC1: 0